Reaction enthalpies from bond strengths (computed, gas phase, 298.15 K, bond dissociation enthalpies in kJ/mol, machine-learned potential, ±2 kJ/mol):

C=CCC(=O)C[N+](=O)[O-] + chlorine (ClCl) -> O=C(Cl)C[N+](=O)[O-] + C=CCCl; broken C-C in C=CCC(=O)C[N+](=O)[O-] 296.3, Cl-Cl in chlorine (ClCl) 242.0; formed C-Cl in O=C(Cl)C[N+](=O)[O-] 344.5, C-Cl in C=CCCl 290.4; ΔH 538.3 - 634.9 = -96.6 kJ/mol